# Electron affinities of radicals (computed, isolated molecules, 298.15 K, ±0.5 kcal/mol)

radical: anion; electron affinity (kcal/mol)
- CC(C)C1=C[N]c2cc(-c3ccccc3)ccc21: CC(C)c1c[n-]c2cc(-c3ccccc3)ccc12; 57.4
- CC(C)(C)C1COC([S])C1: CC(C)(C)C1COC([S-])C1; 52.8
- N#Cc1ccc(C2[N]C2CF)cc1: N#Cc1ccc(C2[N-]C2CF)cc1; 48.4
- CC1=CC=C(F)[N]1: Cc1ccc(F)[n-]1; 47.6
- [C]#Cc1cnccc1C=O: [C-]#Cc1cnccc1C=O; 88.5
- [NH]Nc1cnoc1: [NH-]Nc1cnoc1; 16.4
- N[N]c1cnoc1: N[N-]c1cnoc1; 26.4
- [NH]C(=O)c1cc([N+](=O)[O-])ccc1C=O: [NH-]C(=O)c1cc([N+](=O)[O-])ccc1C=O; 88.8